Computed electron affinities of radicals (gas phase, 298.15 K, from a machine-learned potential, ±1.9 kJ/mol):

| radical | anion | electron affinity (kJ/mol) |
| --- | --- | --- |
| O[N]Cc1nn[nH]n1 | O[N-]Cc1nn[nH]n1 | 67 |
| [O]NCc1nn[nH]n1 | [O-]NCc1nn[nH]n1 | 72 |
| C[N]c1cnncn1 | C[N-]c1cnncn1 | 285 |
| NC(=O)[CH]C(=O)c1ccccc1C(N)=O | NC(=O)[CH-]C(=O)c1ccccc1C(N)=O | 339 |
| [NH]C(=O)CC(=O)c1ccccc1C(N)=O | [NH-]C(=O)CC(=O)c1ccccc1C(N)=O | 369 |
| [NH]C(=O)c1ccccc1C(=O)CC(N)=O | [NH-]C(=O)c1ccccc1C(=O)CC(N)=O | 378 |
| ONCC1=N[N]N=N1 | ONCc1nn[n-]n1 | 423 |